**Conformers, computed (gas phase, atoms numbered as in the SMILES, hydrogens last, from a machine-learned potential, ±0.1 kcal/mol)**

CNCC(=O)c1cnc(NCN[C@H]2[C@@H](Cl)[C@H]2Br)cn1:

conformer: shape | relative energy (kcal/mol)
1: C1-N2-C3-C4 158°; N2-C3-C4-O5 -15°; C3-C4-C6-C7 177°; N8-C9-N10-C11 -9°; C9-N10-C11-N12 -68° | 0.00
2: C1-N2-C3-C4 -74°; N2-C3-C4-O5 -11°; C3-C4-C6-C7 176°; N8-C9-N10-C11 -2°; C9-N10-C11-N12 68° | 0.62
3: C1-N2-C3-C4 -160°; N2-C3-C4-O5 15°; C3-C4-C6-C7 -179°; N8-C9-N10-C11 -4°; C9-N10-C11-N12 -64° | 0.85
4: C1-N2-C3-C4 74°; N2-C3-C4-O5 11°; C3-C4-C6-C7 -178°; N8-C9-N10-C11 -10°; C9-N10-C11-N12 -96° | 0.85
5: C1-N2-C3-C4 159°; N2-C3-C4-O5 -14°; C3-C4-C6-C7 -179°; N8-C9-N10-C11 -7°; C9-N10-C11-N12 173° | 1.47

CNCC(=O)c1cnc(SC/N=N/[C@H]2CCCCN2)cn1:

1: C1-N2-C3-C4 -74°; N2-C3-C4-O5 -11°; C3-C4-C6-C7 179°; N8-C9-S10-C11 50°; C9-S10-C11-N12 63°; N13 on C14 equatorial | 0.00
2: C1-N2-C3-C4 74°; N2-C3-C4-O5 9°; C3-C4-C6-C7 -178°; N8-C9-S10-C11 -10°; C9-S10-C11-N12 -85°; N13 on C14 equatorial | 0.02
3: C1-N2-C3-C4 160°; N2-C3-C4-O5 -15°; C3-C4-C6-C7 178°; N8-C9-S10-C11 11°; C9-S10-C11-N12 82°; N13 on C14 equatorial | 0.05
4: C1-N2-C3-C4 161°; N2-C3-C4-O5 -13°; C3-C4-C6-C7 -178°; N8-C9-S10-C11 10°; C9-S10-C11-N12 82°; N13 on C14 equatorial | 0.09
5: C1-N2-C3-C4 159°; N2-C3-C4-O5 -14°; C3-C4-C6-C7 179°; N8-C9-S10-C11 -32°; C9-S10-C11-N12 -70°; N13 on C14 equatorial | 0.09

CNCC(=O)c1nccc(Br)n1:

1: C1-N2-C3-C4 -74°; N2-C3-C4-O5 -11°; C3-C4-C6-N7 -1° | 0.00
2: C1-N2-C3-C4 -74°; N2-C3-C4-O5 -11°; C3-C4-C6-N7 180° | 0.08
3: C1-N2-C3-C4 -160°; N2-C3-C4-O5 15°; C3-C4-C6-N7 -4° | 0.28
4: C1-N2-C3-C4 -160°; N2-C3-C4-O5 14°; C3-C4-C6-N7 176° | 0.28
5: C1-N2-C3-C4 165°; N2-C3-C4-O5 -134°; C3-C4-C6-N7 -159° | 1.61

CNC[C@](C)(Br)[C@H]1CNN[C@H]1O:

1: C1-N2-C3-C4 -177°; N2-C3-C4-C5 56°; C3-C4-C7-C8 -43°; N10-C11-O12-H28 -158° | 0.00
2: C1-N2-C3-C4 -170°; N2-C3-C4-C5 -63°; C3-C4-C7-C8 66°; N10-C11-O12-H28 83° | 0.26
3: C1-N2-C3-C4 177°; N2-C3-C4-C5 -180°; C3-C4-C7-C8 -177°; N10-C11-O12-H28 46° | 0.38
4: C1-N2-C3-C4 -107°; N2-C3-C4-C5 168°; C3-C4-C7-C8 -53°; N10-C11-O12-H28 165°; hydrogen bond O12-H···N2 1.81 Å | 0.63
5: C1-N2-C3-C4 159°; N2-C3-C4-C5 -70°; C3-C4-C7-C8 -75°; N10-C11-O12-H28 -93°; hydrogen bond N2-H···O12 2.29 Å | 1.86

CNC[C@](C)(Br)[C@@H]1CNN[C@@H]1O:

1: C1-N2-C3-C4 177°; N2-C3-C4-C5 -180°; C3-C4-C7-C8 -61°; N10-C11-O12-H28 47° | 0.00
2: C1-N2-C3-C4 169°; N2-C3-C4-C5 163°; C3-C4-C7-C8 165°; N10-C11-O12-H28 170°; hydrogen bond O12-H···N2 1.93 Å | 0.51
3: C1-N2-C3-C4 -168°; N2-C3-C4-C5 -52°; C3-C4-C7-C8 55°; N10-C11-O12-H28 -161°; hydrogen bond O12-H···N2 1.77 Å | 1.21
4: C1-N2-C3-C4 178°; N2-C3-C4-C5 168°; C3-C4-C7-C8 48°; N10-C11-O12-H28 42° | 1.63

CNCC(C)(C)[C@H]1C[C@H](/N=C/c2ccc[nH]2)CN1:

1: C1-N2-C3-C4 -179°; N2-C3-C4-C5 -169°; C3-C4-C7-C8 -170°; C8-C9-N10-C11 123°; N10-C11-C12-C13 180° | 0.00
2: C1-N2-C3-C4 -178°; N2-C3-C4-C5 180°; C3-C4-C7-C8 -56°; C8-C9-N10-C11 130°; N10-C11-C12-C13 180°; hydrogen bond N18-H···N2 2.16 Å | 0.36
3: C1-N2-C3-C4 174°; N2-C3-C4-C5 -61°; C3-C4-C7-C8 58°; C8-C9-N10-C11 123°; N10-C11-C12-C13 179° | 1.51
4: C1-N2-C3-C4 177°; N2-C3-C4-C5 168°; C3-C4-C7-C8 -66°; C8-C9-N10-C11 -94°; N10-C11-C12-C13 -179°; hydrogen bond N18-H···N2 2.08 Å | 1.88
5: C1-N2-C3-C4 108°; N2-C3-C4-C5 66°; C3-C4-C7-C8 -59°; C8-C9-N10-C11 121°; N10-C11-C12-C13 -180° | 3.10